Relaxed molecules, calculated positions (nm). Atoms in the order of the SMILES, hydrogens last

atom x y z
C1 0.2317 -0.1985 0.0108
C2 0.1472 -0.1026 0.0910
O3 0.1799 -0.0643 0.2019
N4 0.0306 -0.0651 0.0314
C5 -0.0558 0.0294 0.0925
C6 -0.2015 0.0266 0.0673
C7 -0.1193 0.1409 0.0098
C8 -0.0959 0.1386 -0.1353
O9 -0.0870 0.0386 -0.2031
O10 -0.0835 0.2618 -0.1873
H11 0.1962 -0.2114 -0.0912
H12 0.3339 -0.1615 0.0096
H13 0.2317 -0.2949 0.0611
H14 0.0126 -0.0898 -0.0646
H15 -0.0200 0.0580 0.1901
H16 -0.2689 0.0508 0.1480
H17 -0.2372 -0.0450 -0.0052
H18 -0.1270 0.2386 0.0547
H19 -0.0673 0.2499 -0.2818

Bonds of each atom but hydrogen, with their lengths:
C1: C2 0.1509, H11 0.1088, H12 0.1087, H13 0.1087
C2: C1 0.1509, O3 0.1218, N4 0.1362
O3: C2 0.1218
N4: C2 0.1362, C5 0.1419, H14 0.1007
C5: N4 0.1419, C6 0.1479, C7 0.1527, H15 0.1078
C6: C5 0.1479, C7 0.1521, H16 0.1079, H17 0.1080
C7: C5 0.1527, C6 0.1521, C8 0.1470, H18 0.1078
C8: C7 0.1470, O9 0.1211, O10 0.1343
O9: C8 0.1211
O10: C8 0.1343, H19 0.0966

Double bonds: C2=O3, C8=O9

SMILES: CC(=O)N[C@@H]1C[C@@H]1C(=O)O

atom x y z
C1 0.3647 -0.0327 -0.2636
O2 0.3198 0.1014 -0.2574
C3 0.2039 0.1198 -0.1758
C4 0.0861 0.0448 -0.2298
C5 0.0147 -0.0423 -0.1586
C6 0.0422 -0.0751 -0.0147
C7 -0.0806 -0.0490 0.0705
C8 -0.1442 -0.1527 0.1382
C9 -0.2569 -0.1287 0.2159
C10 -0.3045 0.0010 0.2243
N11 -0.4235 0.0274 0.3062
O12 -0.4744 -0.0673 0.3644
O13 -0.4642 0.1425 0.3113
C14 -0.2436 0.1068 0.1583
C15 -0.1313 0.0807 0.0815
C16 0.1611 -0.0006 0.0390
C17 0.2322 0.0865 -0.0325
H18 0.4530 -0.0323 -0.3268
H19 0.2893 -0.0985 -0.3072
H20 0.3914 -0.0707 -0.1647
H21 0.1851 0.2271 -0.1845
H22 0.0611 0.0637 -0.3335
H23 -0.0698 -0.0929 -0.2040
H24 0.0631 -0.1824 -0.0075
H25 -0.1055 -0.2534 0.1303
H26 -0.3073 -0.2078 0.2691
H27 -0.2843 0.2062 0.1680
H28 -0.0821 0.1615 0.0290
H29 0.1872 -0.0200 0.1424
H30 0.3172 0.1368 0.0121

Bonds of each atom but hydrogen, with their lengths:
C1: O2 0.1416, H18 0.1086, H19 0.1092, H20 0.1093
O2: C1 0.1416, C3 0.1429
C3: O2 0.1429, C4 0.1497, C17 0.1498, H21 0.1093
C4: C3 0.1497, C5 0.1332, H22 0.1083
C5: C4 0.1332, C6 0.1501, H23 0.1085
C6: C5 0.1501, C7 0.1517, C16 0.1502, H24 0.1096
C7: C6 0.1517, C8 0.1392, C15 0.1397
C8: C7 0.1392, C9 0.1390, H25 0.1082
C9: C8 0.1390, C10 0.1384, H26 0.1078
C10: C9 0.1384, N11 0.1469, C14 0.1388
N11: C10 0.1469, O12 0.1223, O13 0.1222
O12: N11 0.1223
O13: N11 0.1222
C14: C10 0.1388, C15 0.1385, H27 0.1078
C15: C7 0.1397, C14 0.1385, H28 0.1082
C16: C6 0.1502, C17 0.1332, H29 0.1084
C17: C3 0.1498, C16 0.1332, H30 0.1084

Double bonds: C4=C5, N11=O12, C16=C17
Aromatic bonds: C7:C8, C7:C15, C8:C9, C9:C10, C10:C14, C14:C15

C6 [C@H]: H24, C7, C16 anticlockwise seen from C5

SMILES: CO[C@H]1C=C[C@H](c2ccc([N+](=O)[O-])cc2)C=C1

atom x y z
C1 -0.0373 0.1501 -0.1345
C2 -0.1547 0.0880 -0.1451
C3 -0.1929 0.0018 -0.2614
C4 -0.2049 -0.1450 -0.2235
O5 -0.0776 -0.1934 -0.1779
C6 -0.0586 -0.1883 -0.0463
O7 -0.1421 -0.1660 0.0375
O8 0.0700 -0.2149 -0.0225
C9 0.1093 -0.1975 0.1151
C10 0.1254 -0.0521 0.1482
C11 0.2352 0.0185 0.0992
C12 0.2502 0.1540 0.1252
C13 0.1538 0.2188 0.2015
Cl14 0.1711 0.3880 0.2339
C15 0.0438 0.1508 0.2515
C16 0.0300 0.0152 0.2241
H17 0.0369 0.1428 -0.2129
H18 -0.0123 0.2092 -0.0475
H19 -0.2264 0.0954 -0.0641
H20 -0.1188 0.0120 -0.3407
H21 -0.2896 0.0330 -0.3019
H22 -0.2289 -0.2057 -0.3104
H23 -0.2792 -0.1608 -0.1458
H24 0.0357 -0.2447 0.1798
H25 0.2039 -0.2504 0.1220
H26 0.3096 -0.0329 0.0396
H27 0.3350 0.2091 0.0874
H28 -0.0301 0.2034 0.3102
H29 -0.0567 -0.0385 0.2599

Bonds of each atom but hydrogen, with their lengths:
C1: C2 0.1332, H17 0.1082, H18 0.1081
C2: C1 0.1332, C3 0.1497, H19 0.1084
C3: C2 0.1497, C4 0.1521, H20 0.1090, H21 0.1094
C4: C3 0.1521, O5 0.1436, H22 0.1087, H23 0.1087
O5: C4 0.1436, C6 0.1331
C6: O5 0.1331, O7 0.1204, O8 0.1335
O7: C6 0.1204
O8: C6 0.1335, C9 0.1442
C9: O8 0.1442, C10 0.1500, H24 0.1088, H25 0.1086
C10: C9 0.1500, C11 0.1394, C16 0.1393
C11: C10 0.1394, C12 0.1388, H26 0.1083
C12: C11 0.1388, C13 0.1390, H27 0.1080
C13: C12 0.1390, Cl14 0.1731, C15 0.1387
Cl14: C13 0.1731
C15: C13 0.1387, C16 0.1390, H28 0.1080
C16: C10 0.1393, C15 0.1390, H29 0.1081

Double bonds: C1=C2, C6=O7
Aromatic bonds: C10:C11, C10:C16, C11:C12, C12:C13, C13:C15, C15:C16

SMILES: C=CCCOC(=O)OCc1ccc(Cl)cc1

atom x y z
C1 -0.3389 0.0564 -0.3101
S2 -0.2097 0.1053 -0.1946
C3 -0.2449 -0.0051 -0.0639
C4 -0.1626 -0.0288 0.0398
C5 -0.0313 0.0301 0.0561
C6 0.0466 0.0086 0.1631
C7 0.1840 0.0658 0.1803
C8 0.2856 -0.0474 0.1731
C9 0.3326 -0.0860 0.0354
O10 0.3232 -0.1042 0.2731
H11 -0.4372 0.0709 -0.2660
H12 -0.3293 0.1212 -0.3968
H13 -0.3262 -0.0469 -0.3412
H14 -0.3418 -0.0533 -0.0689
H15 -0.1967 -0.0964 0.1172
H16 0.0044 0.0954 -0.0230
H17 0.0115 -0.0564 0.2425
H18 0.2038 0.1392 0.1022
H19 0.1940 0.1128 0.2781
H20 0.3977 -0.0073 -0.0031
H21 0.2478 -0.0942 -0.0325
H22 0.3875 -0.1796 0.0393

Bonds of each atom but hydrogen, with their lengths:
C1: S2 0.1801, H11 0.1087, H12 0.1087, H13 0.1086
S2: C1 0.1801, C3 0.1747
C3: S2 0.1747, C4 0.1345, H14 0.1083
C4: C3 0.1345, C5 0.1448, H15 0.1083
C5: C4 0.1448, C6 0.1341, H16 0.1086
C6: C5 0.1341, C7 0.1498, H17 0.1084
C7: C6 0.1498, C8 0.1523, H18 0.1090, H19 0.1090
C8: C7 0.1523, C9 0.1505, O10 0.1210
C9: C8 0.1505, H20 0.1092, H21 0.1089, H22 0.1086
O10: C8 0.1210

Double bonds: C3=C4, C5=C6, C8=O10

C3=C4 Z: S2 and C5 on the same side
C5=C6 E: C4 and C7 on opposite sides

SMILES: CS/C=C\C=C\CC(C)=O

atom x y z
N1 -0.0992 -0.2407 0.1105
C2 -0.0242 -0.2091 0.0284
C3 0.0705 -0.1618 -0.0722
C4 0.0961 -0.0119 -0.0552
O5 0.1984 0.0178 -0.1488
C6 -0.0273 0.0686 -0.0823
C7 -0.1107 0.1194 0.0087
C8 -0.1000 0.1049 0.1566
F9 -0.1210 0.2292 0.2154
H10 0.1645 -0.2159 -0.0623
H11 0.0306 -0.1809 -0.1718
H12 0.1319 0.0053 0.0467
H13 0.2163 0.1120 -0.1447
H14 -0.0491 0.0823 -0.1876
H15 -0.1975 0.1745 -0.0251
H16 -0.0027 0.0689 0.1893
H17 -0.1764 0.0371 0.1944

Bonds of each atom but hydrogen, with their lengths:
N1: C2 0.1156
C2: N1 0.1156, C3 0.1460
C3: C2 0.1460, C4 0.1530, H10 0.1089, H11 0.1090
C4: C3 0.1530, O5 0.1418, C6 0.1498, H12 0.1094
O5: C4 0.1418, H13 0.0960
C6: C4 0.1498, C7 0.1335, H14 0.1084
C7: C6 0.1335, C8 0.1490, H15 0.1082
C8: C7 0.1490, F9 0.1391, H16 0.1088, H17 0.1089
F9: C8 0.1391

Double bond: C6=C7
Triple bond: N1#C2

C4 [C@@H]: H12, O5, C6 clockwise seen from C3
C6=C7 Z: C4 and C8 on the same side

SMILES: N#CC[C@@H](O)/C=C\CF

atom x y z
C1 0.3766 -0.0443 0.0580
C2 0.2891 0.0324 0.0899
C3 0.1811 0.1242 0.1277
C4 0.1140 0.1845 0.0035
C5 0.0384 0.0788 -0.0759
C6 -0.0649 0.0082 0.0117
N7 -0.1367 -0.0938 -0.0623
C8 -0.2408 -0.0630 -0.1441
C9 -0.2989 -0.1779 -0.2227
O10 -0.2852 0.0502 -0.1532
C11 0.0003 -0.0530 0.1348
C12 0.0763 0.0525 0.2141
H13 0.4544 -0.1110 0.0304
H14 0.2255 0.2048 0.1865
H15 0.1888 0.2329 -0.0592
H16 0.0442 0.2617 0.0368
H17 -0.0124 0.1238 -0.1611
H18 0.1087 0.0044 -0.1143
H19 -0.1396 0.0815 0.0427
H20 -0.0984 -0.1866 -0.0658
H21 -0.2550 -0.2741 -0.1971
H22 -0.2833 -0.1585 -0.3286
H23 -0.4061 -0.1812 -0.2050
H24 -0.0760 -0.0996 0.1974
H25 0.0698 -0.1317 0.1036
H26 0.0060 0.1275 0.2511
H27 0.1244 0.0073 0.3009

Bonds of each atom but hydrogen, with their lengths:
C1: C2 0.1207, H13 0.1061
C2: C1 0.1207, C3 0.1467
C3: C2 0.1467, C4 0.1535, C12 0.1536, H14 0.1092
C4: C3 0.1535, C5 0.1523, H15 0.1089, H16 0.1093
C5: C4 0.1523, C6 0.1527, H17 0.1089, H18 0.1093
C6: C5 0.1527, N7 0.1450, C11 0.1522, H19 0.1092
N7: C6 0.1450, C8 0.1359, H20 0.1005
C8: N7 0.1359, C9 0.1508, O10 0.1219
C9: C8 0.1508, H21 0.1088, H22 0.1088, H23 0.1087
O10: C8 0.1219
C11: C6 0.1522, C12 0.1523, H24 0.1091, H25 0.1095
C12: C3 0.1536, C11 0.1523, H26 0.1093, H27 0.1090

Double bond: C8=O10
Triple bond: C1#C2

C6 [C@@H]: H19, N7, C11 clockwise seen from C5

SMILES: C#C[C@H]1CC[C@@H](NC(C)=O)CC1

atom x y z
C1 0.0442 -0.2193 0.0712
C2 0.1294 -0.1160 0.0670
C3 0.2593 -0.1179 0.1421
C4 0.0974 0.0045 -0.0115
C5 -0.0233 0.0084 -0.1017
N6 -0.1479 0.0203 -0.0267
C7 -0.2603 0.0058 -0.1173
C8 -0.1556 0.1482 0.0419
N9 0.1811 0.1014 0.0013
O10 0.1458 0.2141 -0.0740
H11 0.0685 -0.3076 0.1286
H12 -0.0516 -0.2163 0.0215
H13 0.3435 -0.1014 0.0750
H14 0.2719 -0.2134 0.1925
H15 0.2622 -0.0382 0.2162
H16 -0.0118 0.0899 -0.1741
H17 -0.0265 -0.0855 -0.1572
H18 -0.2566 -0.0918 -0.1655
H19 -0.3533 0.0131 -0.0612
H20 -0.2611 0.0832 -0.1957
H21 -0.0715 0.1589 0.1102
H22 -0.2477 0.1521 0.0998
H23 -0.1540 0.2330 -0.0281
H24 0.2179 0.2741 -0.0542

Bonds of each atom but hydrogen, with their lengths:
C1: C2 0.1340, H11 0.1081, H12 0.1080
C2: C1 0.1340, C3 0.1501, C4 0.1473
C3: C2 0.1501, H13 0.1089, H14 0.1087, H15 0.1089
C4: C2 0.1473, C5 0.1507, N9 0.1287
C5: C4 0.1507, N6 0.1459, H16 0.1096, H17 0.1091
N6: C5 0.1459, C7 0.1451, C8 0.1453
C7: N6 0.1451, H18 0.1089, H19 0.1089, H20 0.1102
C8: N6 0.1453, H21 0.1089, H22 0.1089, H23 0.1100
N9: C4 0.1287, O10 0.1401
O10: N9 0.1401, H24 0.0959

Double bonds: C1=C2, C4=N9

C4=N9 Z: C5 and O10 on the same side

SMILES: C=C(C)/C(CN(C)C)=N/O

atom x y z
C1 0.2451 0.1101 0.1110
O2 0.1077 0.1449 0.0906
C3 0.0326 0.0510 0.0300
C4 -0.1098 0.0986 0.0176
C5 -0.1923 0.0419 0.1320
N6 -0.1755 0.1060 0.2506
O7 -0.2655 -0.0539 0.1176
N8 0.0832 -0.0601 -0.0035
C9 0.0002 -0.1607 -0.0632
O10 0.0620 -0.2083 -0.1837
C11 0.0256 -0.1444 -0.2951
F12 0.0980 -0.1903 -0.3955
F13 -0.1037 -0.1628 -0.3252
F14 0.0432 -0.0116 -0.2877
H15 0.2527 0.0214 0.1733
H16 0.2894 0.1961 0.1599
H17 0.2934 0.0905 0.0157
H18 -0.1543 0.0648 -0.0755
H19 -0.1096 0.2074 0.0200
H20 -0.1017 0.1729 0.2618
H21 -0.2160 0.0640 0.3324
H22 -0.1022 -0.1301 -0.0848
H23 -0.0026 -0.2474 0.0019

Bonds of each atom but hydrogen, with their lengths:
C1: O2 0.1432, H15 0.1087, H16 0.1084, H17 0.1086
O2: C1 0.1432, C3 0.1346
C3: O2 0.1346, C4 0.1507, N8 0.1266
C4: C3 0.1507, C5 0.1520, H18 0.1086, H19 0.1088
C5: C4 0.1520, N6 0.1359, O7 0.1214
N6: C5 0.1359, H20 0.1002, H21 0.1005
O7: C5 0.1214
N8: C3 0.1266, C9 0.1434
C9: N8 0.1434, O10 0.1435, H22 0.1090, H23 0.1085
O10: C9 0.1435, C11 0.1335
C11: O10 0.1335, F12 0.1320, F13 0.1340, F14 0.1342
F12: C11 0.1320
F13: C11 0.1340
F14: C11 0.1342

Double bonds: C3=N8, C5=O7

C3=N8 E: O2 and C9 on opposite sides

SMILES: CO/C(CC(N)=O)=N/COC(F)(F)F